Enthalpies of isomers (computed, gas phase, 298.15 K, ±0.3 kcal/mol)

C13H23F2N3O

isomer	enthalpy above the lowest of these (kcal/mol)
CN([C@@H]1CCNC1)[C@H]1CN(CC(F)F)[C@@H]2CCO[C@H]21	18.9
CN([C@@H]1CCNC1)[C@@H]1CN(CC(F)F)[C@@H]2CCO[C@@H]21	3.1
CN([C@@H]1CCNC1)[C@H]1CN(CC(F)F)[C@@H]2CCO[C@@H]21	1.8
CN([C@@H]1CCNC1)[C@@H]1CN(CC(F)F)[C@H]2CCO[C@@H]12	0.0

C16H25NO3S3

isomer	enthalpy above the lowest of these (kcal/mol)
O=C(C[C@@H]1CCCS[C@@H]1S(=O)(=O)C1CC1)[C@]12CCN[C@@H]1CCS2	11.1
O=C(C[C@@H]1CCCS[C@@H]1S(=O)(=O)C1CC1)[C@@]12CCN[C@H]1CCS2	8.5
O=C(C[C@@H]1CCCS[C@@H]1S(=O)(=O)C1CC1)[C@]12CCN[C@H]1CCS2	1.6
O=C(C[C@@H]1CCCS[C@@H]1S(=O)(=O)C1CC1)[C@@]12CCN[C@@H]1CCS2	0.0

C9H16N2O2

isomer	enthalpy above the lowest of these (kcal/mol)
CC(=O)NCC(=O)/C=C\CN(C)C	1.4
CC(=O)NCC(=O)/C=C/CN(C)C	0.0